Effects of one substituent (calculated, gas phase, 298.15 K, machine-learned potential, ±0.6 kcal/mol)

**Bond dissociation enthalpy**

| substituent | molecule | product | bond dissociation enthalpy (kcal/mol) |
| --- | --- | --- | --- |
| isopropyl | CC(C)CNC(=O)c1cccc(CO)c1 | CC(C)CN[C]=O + OCc1c[c]ccc1 | 100.8 |
| cyclopropyl | O=C(NCC1CC1)c1cccc(CO)c1 | O=[C]NCC1CC1 + OCc1c[c]ccc1 | 100.9 |
| H | CNC(=O)c1cccc(CO)c1 | CN[C]=O + OCc1c[c]ccc1 | 101.1 |
| aminomethyl | NCCNC(=O)c1cccc(CO)c1 | NCCN[C]=O + OCc1c[c]ccc1 | 101.2 |
| acetoxy | CC(=O)OCNC(=O)c1cccc(CO)c1 | CC(=O)OCN[C]=O + OCc1c[c]ccc1 | 102.0 |
| formyl | O=CCNC(=O)c1cccc(CO)c1 | O=[C]NCC=O + OCc1c[c]ccc1 | 102.1 |
| acetyl | CC(=O)CNC(=O)c1cccc(CO)c1 | CC(=O)CN[C]=O + OCc1c[c]ccc1 | 102.1 |
| carboxy | O=C(O)CNC(=O)c1cccc(CO)c1 | O=[C]NCC(=O)O + OCc1c[c]ccc1 | 102.3 |
| carbamoyl | NC(=O)CNC(=O)c1cccc(CO)c1 | NC(=O)CN[C]=O + OCc1c[c]ccc1 | 102.5 |
| acetamido | CC(=O)NCNC(=O)c1cccc(CO)c1 | CC(=O)NCN[C]=O + OCc1c[c]ccc1 | 102.5 |
| bromo | O=C(NCBr)c1cccc(CO)c1 | O=[C]NCBr + OCc1c[c]ccc1 | 102.6 |
| methylsulfonyl | CS(=O)(=O)CNC(=O)c1cccc(CO)c1 | CS(=O)(=O)CN[C]=O + OCc1c[c]ccc1 | 103.3 |

| substituent | molecule | product | bond dissociation enthalpy (kcal/mol) |
| --- | --- | --- | --- |
| cyano | C=CC(CO)OC(=O)CC#N | [CH]=CC(CO)OC(=O)CC#N + [H] | 111.0 |
| propynyl | C=CC(CO)OC(=O)CC#CC | [CH]=CC(CO)OC(=O)CC#CC + [H] | 111.3 |
| bromo | C=CC(CO)OC(=O)CBr | [CH]=CC(CO)OC(=O)CBr + [H] | 111.5 |
| dihydroxyboryl | C=CC(CO)OC(=O)CB(O)O | [CH]=CC(CO)OC(=O)CB(O)O + [H] | 111.6 |
| H | C=CC(CO)OC(C)=O | [CH]=CC(CO)OC(C)=O + [H] | 112.0 |
| ethyl | C=CC(CO)OC(=O)CCC | [CH]=CC(CO)OC(=O)CCC + [H] | 112.2 |

**Deprotonation enthalpy**

| substituent | molecule | product | deprotonation enthalpy (kcal/mol) |
| --- | --- | --- | --- |
| 4-chlorophenyl | N#CC(CC(F)(F)F)c1ccc(Cl)cc1 | N#C[C-](CC(F)(F)F)c1ccc(Cl)cc1 | 337.2 |
| difluoromethyl | N#CC(CC(F)(F)F)C(F)F | N#C[C-](CC(F)(F)F)C(F)F | 342.1 |
| cyanomethyl | N#CCC(C#N)CC(F)(F)F | N#CC[C-](C#N)CC(F)(F)F | 347.9 |
| cyclobutyl | N#CC(CC(F)(F)F)C1CCC1 | N#C[C-](CC(F)(F)F)C1CCC1 | 360.8 |
| H | N#CCCC(F)(F)F | N#C[CH-]CC(F)(F)F | 362.8 |
| amino | N#CC(N)CC(F)(F)F | N#C[C-](N)CC(F)(F)F | 363.1 |